Calculated conformers of O=C(/C=C/[C@@H]1CO1)COC(F)(F)F (isolated molecules, atoms numbered as in the SMILES, hydrogens last, from a machine-learned potential, ±0.1 kcal/mol)

conformer: shape | relative energy (kcal/mol)
- 1: O1-C2-C3-C4 -3°; C3-C4-C5-C6 67°; O1-C2-C8-O9 162°; C2-C8-O9-C10 -88°; C8-O9-C10-F11 -66° | 0.00
- 2: O1-C2-C3-C4 -1°; C3-C4-C5-C6 67°; O1-C2-C8-O9 175°; C2-C8-O9-C10 177°; C8-O9-C10-F11 179° | 0.10
- 3: O1-C2-C3-C4 2°; C3-C4-C5-C6 69°; O1-C2-C8-O9 -172°; C2-C8-O9-C10 -172°; C8-O9-C10-F11 -58° | 0.17
- 4: O1-C2-C3-C4 3°; C3-C4-C5-C6 69°; O1-C2-C8-O9 2°; C2-C8-O9-C10 -173°; C8-O9-C10-F11 -178° | 1.03
- 5: O1-C2-C3-C4 3°; C3-C4-C5-C6 69°; O1-C2-C8-O9 2°; C2-C8-O9-C10 -97°; C8-O9-C10-F11 -68° | 1.10